**Reaction enthalpies from bond strengths, computed (isolated molecules, 298.15 K, bond dissociation enthalpies in kJ/mol, ±2 kJ/mol)**

CC(=O)C1CCCC(C(=O)Cn2cncn2)O1 + OO (hydrogen peroxide) -> OCn1cncn1 + CC(=O)C1CCCC(C(=O)O)O1; broken C-C in CC(=O)C1CCCC(C(=O)Cn2cncn2)O1 328.2, O-O in OO (hydrogen peroxide) 209.5; formed C-O in OCn1cncn1 384.2, C-O in CC(=O)C1CCCC(C(=O)O)O1 455.2; ΔH 537.7 - 839.4 = -301.7 kJ/mol

CC(=O)N1CCOC(C(C)(C)C)C1 + N (ammonia) -> CC(=O)N1CCOC(N)C1 + CC(C)C (isobutane); broken C-C in CC(=O)N1CCOC(C(C)(C)C)C1 359.9, N-H in N (ammonia) 448.6; formed C-N in CC(=O)N1CCOC(N)C1 384.1, C-H in CC(C)C (isobutane) 404.9; ΔH 808.5 - 789.0 = 19.5 kJ/mol

CN(C)c1cncc(C(F)(F)F)c1 + Cl (hydrogen chloride) -> CN(CCl)c1cncc(C(F)(F)F)c1 + [H][H] (hydrogen); broken C-H in CN(C)c1cncc(C(F)(F)F)c1 379.5, Cl-H in Cl (hydrogen chloride) 431.1; formed C-Cl in CN(CCl)c1cncc(C(F)(F)F)c1 324.8, H-H in [H][H] (hydrogen) 435.4; ΔH 810.6 - 760.2 = 50.4 kJ/mol

CC(C)(CN)[N+](=O)[O-] + Cl (hydrogen chloride) -> CC(C)(Cl)CN + O=[NH+][O-]; broken C-N in CC(C)(CN)[N+](=O)[O-] 265.4, Cl-H in Cl (hydrogen chloride) 431.1; formed C-Cl in CC(C)(Cl)CN 362.4, N-H in O=[NH+][O-] 294.5; ΔH 696.5 - 656.9 = 39.6 kJ/mol

COc1cccnc1C=O + CCl (chloromethane) -> C (methane) + O=Cc1ncccc1OCCl; broken H-C in COc1cccnc1C=O 411.0, C-Cl in CCl (chloromethane) 349.7; formed H-C in C (methane) 438.0, C-Cl in O=Cc1ncccc1OCCl 349.7; ΔH 760.7 - 787.7 = -27.0 kJ/mol

NCc1cccc2ccc(O)cc12 + [H][H] (hydrogen) -> Cc1cccc2ccc(O)cc12 + N (ammonia); broken C-N in NCc1cccc2ccc(O)cc12 302.3, H-H in [H][H] (hydrogen) 435.4; formed C-H in Cc1cccc2ccc(O)cc12 371.7, N-H in N (ammonia) 448.6; ΔH 737.7 - 820.3 = -82.6 kJ/mol